# Tautomeric equilibria, computed (gas phase, 298.15 K, from a machine-learned potential, ±0.03 eV)

tautomer A: tautomer B, ΔH (A to B) (eV), ΔG (A to B) (eV), B at equilibrium (%)
CC(=O)NN1CCN(C(C)(C)C)CC1: CC(O)=NN1CCN(C(C)(C)C)CC1, 0.195, 0.226, <1
CC(=O)NN1CCN(C(C)(C)C)CC1: C=C(O)NN1CCN(C(C)(C)C)CC1, 0.921, 0.961, <1